Electron affinities of radicals, calculated (isolated molecules, 298.15 K, from a machine-learned potential, ±0.5 kcal/mol)

| radical | anion | electron affinity (kcal/mol) |
| --- | --- | --- |
| Cc1nc2ccc([S])cc2[nH]1 | Cc1nc2ccc([S-])cc2[nH]1 | 51.7 |
| [CH2]S(=O)(=O)c1ccc2nc(C)[nH]c2c1 | [CH2-]S(=O)(=O)c1ccc2nc(C)[nH]c2c1 | 53.2 |
| CC1=Nc2ccccc2[N]1 | Cc1nc2ccccc2[n-]1 | 70.0 |
| CC1=Nc2ccc(S)cc2[N]1 | Cc1nc2ccc(S)cc2[n-]1 | 71.3 |
| Clc1ccc2c(c1)[N]C(Br)=N2 | Clc1ccc2nc(Br)[n-]c2c1 | 85.1 |
| CC1=Nc2ccc(S(C)(=O)=O)cc2[N]1 | Cc1nc2ccc(S(C)(=O)=O)cc2[n-]1 | 85.5 |